## Conformers, calculated (gas phase, atoms numbered as in the SMILES, hydrogens last, from a machine-learned potential, ±0.004 eV)

### C=CC/C(N)=C\c1ccccc1C(=O)Nc1n[nH]c2c1CCN2

conformer: shape | energy above the lowest (eV)
1: C1-C2-C3-C4 -116°; C2-C3-C4-N5 58°; C3-C4-N5-H29 -34°; C4-C6-C7-C8 -56°; C11-C12-C13-O14 -27° | 0.000
2: C1-C2-C3-C4 -120°; C2-C3-C4-N5 39°; C3-C4-N5-H29 158°; C4-C6-C7-C8 131°; C11-C12-C13-O14 -34° | 0.023
3: C1-C2-C3-C4 -125°; C2-C3-C4-N5 54°; C3-C4-N5-H29 -34°; C4-C6-C7-C8 -47°; C11-C12-C13-O14 -61° | 0.063
4: C1-C2-C3-C4 -122°; C2-C3-C4-N5 44°; C3-C4-N5-H29 159°; C4-C6-C7-C8 -54°; C11-C12-C13-O14 -26° | 0.076
5: C1-C2-C3-C4 -22°; C2-C3-C4-N5 -76°; C3-C4-N5-H29 36°; C4-C6-C7-C8 55°; C11-C12-C13-O14 -139° | 0.129

### C=CC[C@H](N)[C@]1(Cl)C[C@H](B(O)O)C[C@]1(NC(F)(F)F)OCC

1: C1-C2-C3-C4 -136°; C2-C3-C4-N5 -170°; C3-C4-N5-H29 -45°; C3-C4-C6-Cl7 -71°; C8-C9-B10-O11 -178°; hydrogen bond O12-H···N5 1.97 Å | 0.000
2: C1-C2-C3-C4 126°; C2-C3-C4-N5 -66°; C3-C4-N5-H29 160°; C3-C4-C6-Cl7 -68°; C8-C9-B10-O11 -109°; hydrogen bond N5-H···O20 2.16 Å | 0.261
3: C1-C2-C3-C4 134°; C2-C3-C4-N5 -49°; C3-C4-N5-H29 -174°; C3-C4-C6-Cl7 -172°; C8-C9-B10-O11 -149° | 0.388
4: C1-C2-C3-C4 -124°; C2-C3-C4-N5 -69°; C3-C4-N5-H29 -61°; C3-C4-C6-Cl7 -56°; C8-C9-B10-O11 152°; hydrogen bond N5-H···O12 2.22 Å | 0.392
5: C1-C2-C3-C4 -127°; C2-C3-C4-N5 -75°; C3-C4-N5-H29 174°; C3-C4-C6-Cl7 165°; C8-C9-B10-O11 -157° | 0.412

### C=CC[C@H](N)[C@]1(Cl)C[C@H](B(O)O)C[C@@]1(NC(F)(F)F)OCC

1: C1-C2-C3-C4 -102°; C2-C3-C4-N5 -66°; C3-C4-N5-H29 159°; C3-C4-C6-Cl7 -68°; C8-C9-B10-O11 -65°; hydrogen bond O11-H···N15 2.07 Å; hydrogen bond N15-H···N5 1.92 Å | 0.000
2: C1-C2-C3-C4 117°; C2-C3-C4-N5 -62°; C3-C4-N5-H29 50°; C3-C4-C6-Cl7 -173°; C8-C9-B10-O11 -16° | 0.249
3: C1-C2-C3-C4 -112°; C2-C3-C4-N5 -53°; C3-C4-N5-H29 63°; C3-C4-C6-Cl7 76°; C8-C9-B10-O11 60° | 0.352
4: C1-C2-C3-C4 112°; C2-C3-C4-N5 -66°; C3-C4-N5-H29 -64°; C3-C4-C6-Cl7 -72°; C8-C9-B10-O11 25° | 0.356